Reaction thermochemistry (calculated, gas phase, 298.15 K, machine-learned potential, ±3 kJ/mol)

reaction: type, ΔH (kJ/mol)
- C=C(C)N1CCCO1 + C=CC=C -> CC1(N2CCCO2)CC=CCC1: Diels-Alder reaction with 1,3-butadiene, -155.2